# Heats of reaction, calculated (gas phase, 298.15 K, ±0.6 kcal/mol)

reaction                                                                              type                                                               heat of reaction (kcal/mol)
N#CC1(O)CCC(C(=O)O)CC1Cc1ccccc1 -> O=C(O)C1CCC(=O)C(Cc2ccccc2)C1 + C#N                reverse of the addition of hydrogen cyanide to the carbonyl group  12.7
N#COC(CCCl)C1CO1 -> C=CC(OC#N)C1CO1 + Cl                                              reverse of the addition of hydrogen chloride to the C=C bond       16.5
CCC=C(C)[N+](=O)[O-] -> C=CC=C(C)[N+](=O)[O-] + [H][H]                                reverse of the hydrogenation of the C=C bond                       26.5
C=Cc1cc2cc([N+](=O)[O-])cc(CO)c2[nH]1 + O -> C=Cc1cc2cccc(CO)c2[nH]1 + O[N+](=O)[O-]  reverse of the nitration of the aromatic ring with nitric acid     32.4
COC(O)(CNC(C)=O)CN(C)C -> CC(=O)NCC(=O)CN(C)C + CO                                    reverse of the addition of methanol to the carbonyl group          11.7
C=CC(F)CS(C)=O -> C#CC(F)CS(C)=O + [H][H]                                             reverse of the hydrogenation of the C#C bond to C=C                44.0
COC(CCl)c1c[nH]cn1 + Cl -> COC(C)c1c[nH]cn1 + ClCl                                    reverse of the chlorination of a saturated carbon                  28.0
O=C(O)OCCl + Cl -> COC(=O)O + ClCl                                                    reverse of the chlorination of a saturated carbon                  27.7
O=[N+]([O-])c1cc(-c2ccccc2)nnc1Cl + O -> Clc1ccc(-c2ccccc2)nn1 + O[N+](=O)[O-]        reverse of the nitration of the aromatic ring with nitric acid     20.1
CCN1CCN(C)CC1Cl + Cl -> CCN1CCN(C)CC1 + ClCl                                          reverse of the chlorination of a saturated carbon                  34.8
ClCC1CC=CCC1CC1CC1 -> ClCC=CCC1CC1 + C=CC=C                                           reverse of the Diels-Alder reaction with 1,3-butadiene             39.8